Bond lengths and angles, calculated (gas phase, atoms numbered as in the SMILES, hydrogens last):

CN(C)[C@@]1(C(C)(C)C)COC[C@H](CNc2ccncc2C#N)C1

bond     length (Å)
C1-N2    1.444
N2-C3    1.450
N2-C4    1.470
C4-C5    1.582
C5-C6    1.530
C5-C7    1.537
C5-C8    1.535
C4-C9    1.540
C9-O10   1.412
O10-C11  1.412
C11-C12  1.521
C12-C13  1.525
C13-N14  1.449
N14-C15  1.354
C15:C16  1.403
C16:C17  1.383
C17:N18  1.341
N18:C19  1.329
C19:C20  1.393
C20-C21  1.426
C21#N22  1.160
C12-C23  1.525
C23-C4   1.543
C20:C15  1.413

angle      value (degrees)
C1-N2-C3   111.3
C1-N2-C4   119.2
C3-N2-C4   120.7
N2-C4-C5   116.2
N2-C4-C9   108.1
N2-C4-C23  107.2
C5-C4-C9   109.0
C5-C4-C23  111.0
C9-C4-C23  104.6
C4-C5-C6   110.5
C4-C5-C7   112.3
C4-C5-C8   112.3
C6-C5-C7   107.3
C6-C5-C8   108.1

CN(C)[C@@]1(C(F)(F)F)C[C@@H](C(C)(C)CP(C)C)C[C@H](NN)S1

bond     length (Å)
C1-N2    1.458
N2-C3    1.459
N2-C4    1.461
C4-C5    1.546
C5-F6    1.343
C5-F7    1.342
C5-F8    1.332
C4-C9    1.539
C9-C10   1.531
C10-C11  1.560
C11-C12  1.529
C11-C13  1.531
C11-C14  1.542
C14-P15  1.855
P15-C16  1.839
P15-C17  1.838
C10-C18  1.528
C18-C19  1.516
C19-N20  1.442
N20-N21  1.420
C19-S22  1.847
S22-C4   1.838

angle      value (degrees)
C1-N2-C3   109.2
C1-N2-C4   117.9
C3-N2-C4   118.0
N2-C4-C5   111.9
N2-C4-C9   108.4
N2-C4-S22  105.3
C5-C4-C9   109.9
C5-C4-S22  109.0
C9-C4-S22  112.3
C4-C5-F6   110.9
C4-C5-F7   113.2
C4-C5-F8   112.6
F6-C5-F7   106.2
F6-C5-F8   106.9